# Geometry, computed (isolated molecules, Å, at the energy minimum)

## C#CC[C@H]1C(=O)OC[C@H]1c1cccs1, C11H10O2S

Rotational constants (GHz): 0.763, 0.639, 0.437

24
C11H10O2S
H -2.0483 0.7285 1.2334
H 0.7444 -1.4237 2.5353
H -2.6773 0.3423 -1.1422
H 1.9708 1.5332 -0.3666
C -1.8836 -1.3283 0.8326
C -1.0617 3.1245 -1.1352
C 0.0007 0.0986 1.1280
O -1.1231 -1.8622 1.8216
C 1.9082 0.4696 -0.5421
O -2.7567 -1.9351 0.2872
C -1.3283 1.9531 -1.0358
H -0.5690 -0.4014 3.1715
C 2.7103 -0.2374 -1.4800
H 0.2856 1.0843 1.4917
C -1.4358 0.0998 0.5794
H -0.8376 4.1564 -1.2422
H -1.0129 -0.0619 -1.5240
C 2.4106 -1.5675 -1.5180
C -0.1668 -0.8903 2.2837
C 1.0210 -0.3340 0.1193
H 2.8597 -2.3359 -2.1238
C -1.6419 0.5365 -0.8634
H 3.4720 0.2192 -2.0922
S 1.1599 -1.9684 -0.4182

## C#CC[C@H]1C(=O)OC[C@@H]1c1cccs1, C11H10O2S

Rotational constants (GHz): 1.068, 0.434, 0.360

24
C11H10O2S
H 2.5743 0.2496 -1.2744
C 0.0374 2.8417 2.3193
C 0.1280 -1.3776 0.2357
S 0.8461 1.3421 2.1387
C 1.0764 -2.3667 -0.4203
C -1.9982 -1.4739 -2.5731
H 0.1776 0.1066 -1.2966
H 0.3262 -1.4276 1.3115
H -1.5241 -2.7320 0.3344
H -0.9421 2.3046 -0.8255
O 2.1919 -1.7149 -0.8317
C -0.6318 3.1926 1.1842
C -0.4876 2.2255 0.1510
C 2.1107 -0.3258 -0.4788
C -1.3408 -1.7109 -0.0004
C 0.2884 1.1601 0.5157
H 2.6594 -0.1663 0.4513
C 0.6189 -0.0373 -0.3078
H -1.2036 4.1020 1.0883
H 0.1058 3.3812 3.2484
C -1.7214 -1.5891 -1.4061
H -2.2548 -1.3972 -3.6004
O 0.9224 -3.5422 -0.5653
H -1.9589 -1.0444 0.6025

## NC(=O)[C@H](c1cccc(C=O)c1N)[C@@H](C(=O)O)C(F)F, C12H12F2N2O4

Rotational constants (GHz): 0.518, 0.253, 0.233

32
C12H12F2N2O4
N 1.0561 -0.9211 1.5344
C 1.1711 1.4248 -0.6238
H -2.2431 2.5674 0.9036
C -1.5144 -2.8878 -0.2193
F 2.6651 3.0454 -1.4262
O 2.1930 -0.4423 -1.6817
N -1.5183 2.5008 1.5905
C 1.3669 2.8576 -1.0827
F 1.0833 3.7257 -0.0801
H -1.8148 -3.9262 -0.2866
C -0.6825 -0.2262 -0.0108
H 2.1994 -0.9521 -2.5030
H -1.6660 2.8869 2.5051
C -0.4375 -2.5642 0.6106
H -3.0138 -2.1662 -1.5785
H 1.9336 1.1820 0.1117
C 1.3157 0.5504 -1.8512
O 0.5313 1.7789 2.1778
O 0.6942 0.7310 -2.8676
C -1.7480 -0.5975 -0.8194
H -2.2381 0.1706 -1.4050
C -2.1847 -1.9169 -0.9344
C -0.0014 -1.2191 0.7441
C -0.3529 1.8690 1.3426
O 1.1324 -3.5770 2.1074
C 0.1884 -3.6628 1.3389
H -0.2706 -4.6483 1.1470
H -0.9389 1.7396 -0.7124
C -0.2443 1.2289 -0.0415
H 1.4321 -1.6842 2.0767
H 1.1604 0.0240 1.8758
H 0.7463 3.1087 -1.9418

## O=C(Nc1ccccc1)[C@H]1C[C@H]2CSCCCC[C@H]21, C16H21NOS

Rotational constants (GHz): 0.880, 0.148, 0.138

40
C16H21NOS
H -2.6180 3.1531 -0.5325
H 0.4120 -1.5831 -0.4910
C -4.0007 0.0724 -0.1905
H 0.1612 0.9577 2.2163
C -5.1948 0.3146 -0.8626
C 3.0356 -1.9048 1.2606
H 2.4898 -2.6051 0.6298
C 0.8073 -1.1266 2.3511
H 0.7799 -1.1275 3.4380
C -3.3449 2.3554 -0.6241
H 2.6985 -0.0515 2.2792
C -5.4745 1.5582 -1.4138
H -5.9136 -0.4879 -0.9510
H -3.7867 -0.8931 0.2336
C 2.1698 -1.0653 -1.6116
H -6.4057 1.7298 -1.9335
S 4.6046 -1.4318 0.4689
C -4.5401 2.5811 -1.2894
C 2.1380 -0.7564 1.6611
H 3.7267 0.7742 0.2714
O -1.7729 -1.2847 1.0402
H 3.9962 -0.4410 -2.4950
H 5.1502 0.4978 -0.6935
H 1.7745 -1.2111 -2.6184
C 3.3370 -0.0868 -1.7008
C 0.1364 0.0434 1.6209
C 1.3217 0.0371 0.5958
H 2.9831 0.9029 -2.0067
N -1.8380 0.9552 0.5945
C 0.9899 -0.6812 -0.7071
H -1.2873 1.7931 0.6698
H -4.7386 3.5561 -1.7112
H 1.7087 1.0310 0.3730
C 4.1779 0.0794 -0.4316
H 3.3396 -2.4455 2.1585
C -3.0670 1.1023 -0.0722
H 2.5762 -2.0313 -1.3150
H 0.3146 -0.0263 -1.2658
H 0.4060 -2.0682 1.9778
C -1.2524 -0.1858 1.0768

## O=C(Nc1ccccc1)[C@H]1C[C@H]2CSCCCC[C@@H]21, C16H21NOS

Rotational constants (GHz): 0.918, 0.132, 0.129

40
C16H21NOS
C -1.6311 1.4010 -1.5524
H 4.5767 0.2385 1.1326
C -0.3110 0.9294 -2.2061
H 6.3424 -1.3363 1.8064
C -3.8957 1.0662 1.4369
H -4.7866 1.6116 1.7549
H -3.5362 -0.5136 -0.0317
C 3.2835 -1.2859 0.3421
C -1.3581 1.5169 1.0882
H 2.2189 -3.0078 -0.3604
C 5.2878 -3.0745 1.1074
H -0.6643 2.3629 1.1197
O 0.6186 -1.5966 -0.8421
C 3.1188 -2.6518 0.1104
C 4.4511 -0.8226 0.9540
H 3.9924 -4.5875 0.3157
S -4.4533 1.2520 -1.3312
C -2.7624 2.0758 1.3027
C 5.4457 -1.7108 1.3332
H -1.6658 2.4901 -1.4756
C 4.1262 -3.5305 0.4975
C 0.3024 0.7612 -0.7979
H 6.0599 -3.7697 1.4031
H -5.2185 -0.2276 0.3456
H 0.8523 1.6522 -0.4885
C -4.2621 0.2679 0.1836
C -1.1384 0.7784 -0.2219
H -2.7462 2.6790 2.2128
H -3.0046 2.7591 0.4860
H -0.4334 -0.0489 -2.6707
H -1.0853 0.8635 1.9224
C -2.9020 0.8718 -2.1813
H 2.5789 0.6314 0.1785
H -3.6671 0.3543 2.2362
H -2.8319 -0.2127 -2.2918
H -3.0269 1.2926 -3.1808
N 2.3238 -0.3212 -0.0145
H 0.1917 1.6065 -2.8928
H -1.4742 -0.2583 -0.1675
C 1.0841 -0.5059 -0.5626

## O=C(Nc1ccccc1)[C@H]1C[C@@H]2CSCCCC[C@H]21, C16H21NOS

Rotational constants (GHz): 0.866, 0.150, 0.140

40
C16H21NOS
C 2.6166 -0.3145 -2.9554
H 2.6083 0.7426 -3.2401
C -3.4062 2.4094 1.0212
H 1.2614 -2.1925 0.2071
H 4.7405 -0.4424 -2.6587
S 3.9275 -2.2061 -1.3141
C 1.5720 -1.0072 2.0121
H 0.6677 1.1693 -1.4973
C 0.7725 0.1852 1.4507
C 3.8354 -0.5547 -2.0627
H 0.5294 -0.6402 -3.1959
C -5.6184 1.4998 0.7502
C 1.5120 -0.0246 0.0821
N -1.4836 1.0170 1.2938
H 4.0551 -1.0871 0.7879
H -0.9931 1.8920 1.3553
C -5.0849 0.2205 0.8358
C 0.7269 0.1134 -1.2146
H 3.9010 0.1704 -1.2535
C -4.7682 2.5970 0.8438
H 1.0035 -1.7229 2.5992
H -6.6806 1.6419 0.6137
H -2.7475 3.2663 1.0932
H 1.2954 -1.7601 -2.0970
H 2.7662 -0.8808 -3.8769
C -0.7051 -0.1071 1.3543
H 3.5802 -2.7747 0.9224
H -0.2990 -0.2191 -1.0388
H -3.3106 -0.9778 1.0825
C -2.8737 1.1203 1.1083
H 2.4441 -0.6695 2.5722
C 3.3884 -1.8494 0.3756
C 1.9477 -1.4287 0.5728
H 2.3807 0.6366 0.0824
H -5.1634 3.6009 0.7795
C -3.7200 0.0150 1.0145
O -1.1450 -1.2411 1.2904
H -5.7354 -0.6400 0.7650
C 1.2593 -0.7084 -2.3869
H 0.9429 1.1514 1.9262